## Calculated conformers of O=C(C(=O)c1ccc(Cl)cc1)c1ccccc1 (gas phase, atoms numbered as in the SMILES, hydrogens last, machine-learned potential, ±0.4 kJ/mol)

conformer: shape | relative energy (kJ/mol)
- 1: O1-C2-C3-O4 -120°; C2-C3-C5-C6 -178°; O1-C2-C12-C13 -177° | 0.0
- 2: O1-C2-C3-O4 118°; C2-C3-C5-C6 -179°; O1-C2-C12-C13 2° | 0.1
- 3: O1-C2-C3-O4 179°; C2-C3-C5-C6 -179°; O1-C2-C12-C13 0° | 17.9